Calculated positions (Å), relaxed molecules. Atoms in no particular order

F1: at (0.702, 4.460, 0.190)
O2: at (-0.140, 0.036, 0.239)
O3: at (1.020, 2.258, 0.154)
H4: at (0.654, -2.137, -0.864)
N5: at (-0.436, 0.881, 1.318)
O6: at (-1.559, -1.462, 1.204)
C7: at (1.606, 3.486, 0.190)
C8: at (0.189, 1.976, 1.198)
C9: at (-0.808, -1.161, 0.329)
C10: at (-0.428, -2.008, -0.855)
F11: at (2.361, 3.596, -0.878)
C12: at (-1.134, -3.345, -0.791)
H13: at (-0.859, -3.898, 0.101)
F14: at (2.358, 3.638, 1.276)
H15: at (0.055, 2.725, 1.964)
H16: at (-0.687, -1.474, -1.769)
Cl17: at (-0.681, -4.342, -2.197)
H18: at (-2.212, -3.226, -0.811)

Bonds of each atom but hydrogen, with their lengths:
F1: C7 1.329
O2: N5 1.402, C9 1.374
O3: C7 1.361, C8 1.364
N5: O2 1.402, C8 1.267
O6: C9 1.192
C7: F1 1.329, O3 1.361, F11 1.313, F14 1.330
C8: O3 1.364, N5 1.267, H15 1.080
C9: O2 1.374, O6 1.192, C10 1.505
C10: H4 1.090, C9 1.505, C12 1.513, H16 1.090
F11: C7 1.313
C12: C10 1.513, H13 1.085, Cl17 1.782, H18 1.085
F14: C7 1.330
Cl17: C12 1.782

Double bonds: N5=C8, O6=C9

SMILES: O=C(CCCl)O/N=C\OC(F)(F)F

Atoms in the order of the SMILES: O6, C9, C10, C12, Cl17, O2, N5, C8, O3, C7, F1, F14, F11

---

C1: at (-0.907, 1.060, -1.918)
C2: at (0.001, -0.128, 1.902)
H3: at (-2.781, 0.340, -1.029)
S4: at (1.914, -1.755, 1.450)
H5: at (-0.652, 0.729, 1.828)
H6: at (0.884, -3.095, 3.207)
H7: at (-0.560, 1.693, -2.727)
H8: at (-2.952, 1.886, -2.012)
C9: at (-2.302, 1.186, -1.504)
C10: at (1.107, -0.273, 1.109)
H11: at (-0.151, -0.807, -2.622)
O12: at (-1.256, 1.789, -0.734)
C13: at (-0.138, -0.216, -1.707)
H14: at (1.054, 1.584, 0.120)
C15: at (-0.188, -1.218, 2.794)
O16: at (2.195, -0.075, -2.175)
H17: at (2.658, 0.825, 0.090)
C18: at (1.309, 0.085, -1.366)
H19: at (-0.996, -1.288, 3.506)
C20: at (1.588, 0.637, 0.022)
H21: at (-0.602, -0.779, -0.897)
C22: at (0.776, -2.176, 2.658)

Bonds of each atom but hydrogen, with their lengths:
C1: H7 1.084, C9 1.461, O12 1.434, C13 1.505
C2: H5 1.080, C10 1.369, C15 1.421
S4: C10 1.722, C22 1.712
C9: C1 1.461, H3 1.082, H8 1.082, O12 1.432
C10: C2 1.369, S4 1.722, C20 1.497
O12: C1 1.434, C9 1.432
C13: C1 1.505, H11 1.089, C18 1.517, H21 1.090
C15: C2 1.421, H19 1.079, C22 1.366
O16: C18 1.210
C18: C13 1.517, O16 1.210, C20 1.520
C20: C10 1.497, H14 1.092, H17 1.089, C18 1.520
C22: S4 1.712, H6 1.076, C15 1.366

Double bond: O16=C18
Aromatic bonds: C2:C10, C2:C15, S4:C10, S4:C22, C15:C22

SMILES: O=C(Cc1cccs1)C[C@H]1CO1

Atoms in the order of the SMILES: O16, C18, C20, C10, C2, C15, C22, S4, C13, C1, C9, O12